Conformers (calculated, gas phase, atoms numbered as in the SMILES, hydrogens last, ±0.4 kJ/mol)

CC#CCNC(=O)CCC(C)=O:

conformer,shape,relative energy (kJ/mol)
1,C3-C4-N5-C6 87°; C4-N5-C6-O7 11°; N5-C6-C8-C9 93°; C6-C8-C9-C10 -77°; C8-C9-C10-C11 173°; hydrogen bond N5-H···O12 2.15 Å,0.00
2,C3-C4-N5-C6 174°; C4-N5-C6-O7 -7°; N5-C6-C8-C9 -146°; C6-C8-C9-C10 65°; C8-C9-C10-C11 -167°,0.38
3,C3-C4-N5-C6 175°; C4-N5-C6-O7 -7°; N5-C6-C8-C9 -110°; C6-C8-C9-C10 72°; C8-C9-C10-C11 -171°,0.95
4,C3-C4-N5-C6 171°; C4-N5-C6-O7 -4°; N5-C6-C8-C9 -164°; C6-C8-C9-C10 64°; C8-C9-C10-C11 -154°,1.10
5,C3-C4-N5-C6 146°; C4-N5-C6-O7 5°; N5-C6-C8-C9 88°; C6-C8-C9-C10 -79°; C8-C9-C10-C11 175°; hydrogen bond N5-H···O12 2.17 Å,1.31

CC#CCNC(=O)CCOC:

conformer,shape,relative energy (kJ/mol)
1,C3-C4-N5-C6 174°; C4-N5-C6-O7 -2°; N5-C6-C8-C9 35°; C6-C8-C9-O10 -70°; C8-C9-O10-C11 179°; hydrogen bond N5-H···O10 2.03 Å,0.00
2,C3-C4-N5-C6 -146°; C4-N5-C6-O7 0°; N5-C6-C8-C9 -37°; C6-C8-C9-O10 71°; C8-C9-O10-C11 -178°; hydrogen bond N5-H···O10 2.02 Å,0.49
3,C3-C4-N5-C6 174°; C4-N5-C6-O7 -6°; N5-C6-C8-C9 -116°; C6-C8-C9-O10 66°; C8-C9-O10-C11 -176°,4.19
4,C3-C4-N5-C6 -162°; C4-N5-C6-O7 -1°; N5-C6-C8-C9 34°; C6-C8-C9-O10 -64°; C8-C9-O10-C11 -74°; hydrogen bond N5-H···O10 2.01 Å,5.26
5,C3-C4-N5-C6 111°; C4-N5-C6-O7 6°; N5-C6-C8-C9 37°; C6-C8-C9-O10 -67°; C8-C9-O10-C11 -76°; hydrogen bond N5-H···O10 2.01 Å,6.57